Bond lengths and angles, computed (gas phase, atoms numbered as in the SMILES, hydrogens last):

C1CN[C@H]2CCCOC[C@@H]2C1:

bond: length (Å)
C1-C2: 1.525
C2-N3: 1.459
N3-C4: 1.463
C4-C5: 1.525
C5-C6: 1.528
C6-C7: 1.527
C7-O8: 1.414
O8-C9: 1.415
C9-C10: 1.521
C10-C11: 1.527
C11-C1: 1.524
C10-C4: 1.532

angle: value (degrees)
C2-C1-C11: 110.4
C1-C2-N3: 113.9
C2-N3-C4: 112.1
N3-C4-C5: 109.6
N3-C4-C10: 112.3
C5-C4-C10: 114.3
C4-C5-C6: 112.7
C5-C6-C7: 114.6
C6-C7-O8: 114.9
C7-O8-C9: 115.5
O8-C9-C10: 111.2
C9-C10-C11: 111.4
C9-C10-C4: 113.5
C11-C10-C4: 109.6

C1CN[C@H]2CCN[C@@H]2C1:

bond: length (Å)
C1-C2: 1.533
C2-N3: 1.467
N3-C4: 1.449
C4-C5: 1.520
C5-C6: 1.545
C6-N7: 1.484
N7-C8: 1.453
C8-C9: 1.513
C9-C1: 1.533
C8-C4: 1.522

angle: value (degrees)
C2-C1-C9: 111.9
C1-C2-N3: 114.8
C2-N3-C4: 109.1
N3-C4-C5: 117.3
N3-C4-C8: 114.3
C5-C4-C8: 101.7
C4-C5-C6: 103.0
C5-C6-N7: 105.5
C6-N7-C8: 106.3
N7-C8-C9: 117.2
N7-C8-C4: 101.0
C9-C8-C4: 110.2
C8-C9-C1: 107.6

C1CN[C@H]2CCN[C@H]3CCOC[C@H]3[C@@H]2C1:

bond: length (Å)
C1-C2: 1.521
C2-N3: 1.457
N3-C4: 1.466
C4-C5: 1.533
C5-C6: 1.523
C6-N7: 1.460
N7-C8: 1.457
C8-C9: 1.533
C9-C10: 1.522
C10-O11: 1.416
O11-C12: 1.417
C12-C13: 1.529
C13-C14: 1.546
C14-C15: 1.533
C15-C1: 1.524
C14-C4: 1.540
C13-C8: 1.540

angle: value (degrees)
C2-C1-C15: 110.8
C1-C2-N3: 113.5
C2-N3-C4: 112.6
N3-C4-C5: 108.7
N3-C4-C14: 112.3
C5-C4-C14: 115.0
C4-C5-C6: 116.4
C5-C6-N7: 110.9
C6-N7-C8: 118.5
N7-C8-C9: 115.2
N7-C8-C13: 114.6
C9-C8-C13: 109.6
C8-C9-C10: 109.8
C9-C10-O11: 111.8

C1CN[C@H]2CCN[C@@H]3CCOC[C@H]3[C@H]2C1:

bond: length (Å)
C1-C2: 1.542
C2-N3: 1.460
N3-C4: 1.459
C4-C5: 1.524
C5-C6: 1.545
C6-N7: 1.465
N7-C8: 1.459
C8-C9: 1.529
C9-C10: 1.521
C10-O11: 1.415
O11-C12: 1.417
C12-C13: 1.525
C13-C14: 1.533
C14-C15: 1.532
C15-C1: 1.523
C14-C4: 1.568
C13-C8: 1.524

angle: value (degrees)
C2-C1-C15: 109.8
C1-C2-N3: 113.6
C2-N3-C4: 111.8
N3-C4-C5: 110.1
N3-C4-C14: 113.8
C5-C4-C14: 113.7
C4-C5-C6: 115.4
C5-C6-N7: 113.8
C6-N7-C8: 116.5
N7-C8-C9: 115.5
N7-C8-C13: 111.0
C9-C8-C13: 108.5
C8-C9-C10: 109.6
C9-C10-O11: 111.7

C1CN[C@H]2NCC[C@@H]3NCCC[C@@]23C1:

bond: length (Å)
C1-C2: 1.530
C2-N3: 1.469
N3-C4: 1.448
C4-N5: 1.447
N5-C6: 1.479
C6-C7: 1.554
C7-C8: 1.514
C8-N9: 1.454
N9-C10: 1.468
C10-C11: 1.529
C11-C12: 1.536
C12-C13: 1.534
C13-C14: 1.534
C14-C1: 1.536
C13-C4: 1.538
C13-C8: 1.539

angle: value (degrees)
C2-C1-C14: 113.4
C1-C2-N3: 111.5
C2-N3-C4: 107.2
N3-C4-N5: 114.5
N3-C4-C13: 109.4
N5-C4-C13: 114.1
C4-N5-C6: 107.9
N5-C6-C7: 114.4
C6-C7-C8: 106.8
C7-C8-N9: 118.0
C7-C8-C13: 111.6
N9-C8-C13: 109.0
C8-N9-C10: 107.4
N9-C10-C11: 111.3

C1CN[C@H]2CCNC[C@H]2C1:

bond: length (Å)
C1-C2: 1.522
C2-N3: 1.462
N3-C4: 1.470
C4-C5: 1.527
C5-C6: 1.521
C6-N7: 1.457
N7-C8: 1.458
C8-C9: 1.526
C9-C10: 1.535
C10-C1: 1.537
C9-C4: 1.530

angle: value (degrees)
C2-C1-C10: 110.1
C1-C2-N3: 113.0
C2-N3-C4: 115.3
N3-C4-C5: 113.4
N3-C4-C9: 111.4
C5-C4-C9: 110.3
C4-C5-C6: 110.0
C5-C6-N7: 108.9
C6-N7-C8: 111.4
N7-C8-C9: 110.0
C8-C9-C10: 111.5
C8-C9-C4: 108.8
C10-C9-C4: 112.6
C9-C10-C1: 112.4